Distorted molecules, calculated positions (Å) and forces (eV/Å, ±0.009). Atoms in the order of the SMILES, hydrogens last

## O=C(CO)/N=C\Br

Energy above the relaxed shape: 0.868 eV

Positions:
O1 -0.241 0.665 1.585
C2 -0.133 0.475 0.469
C3 1.285 0.118 -0.064
O4 2.131 -0.080 1.056
N5 -1.067 0.704 -0.557
C6 -1.817 -0.128 -0.943
Br7 -1.997 -1.987 -0.312
H8 1.197 -0.881 -0.603
H9 1.614 0.915 -0.812
H10 1.731 0.188 1.812
H11 -2.634 0.038 -1.766

Forces:
O1 -1.986 1.130 6.142
C2 3.329 -0.736 -6.027
C3 -0.491 -0.959 -0.360
O4 2.133 -1.038 -4.632
N5 2.630 3.160 1.986
C6 -5.372 -3.537 -3.444
Br7 0.221 0.544 -0.045
H8 0.169 1.244 0.367
H9 -0.170 -0.944 1.143
H10 -2.210 1.412 3.322
H11 1.745 -0.275 1.546

## CS/C=C/C=C\C=C\C(F)(F)F

Energy above the relaxed shape: 1.438 eV

Positions:
C1 2.040 4.112 1.990
S2 0.592 3.053 1.826
C3 1.224 1.865 0.783
C4 0.551 0.731 0.310
C5 1.075 -0.109 -0.601
C6 0.445 -1.338 -1.090
C7 -0.950 -1.597 -0.753
C8 -1.444 -2.796 -1.240
C9 -2.857 -3.142 -1.038
F10 -3.653 -3.271 -2.144
F11 -3.514 -2.313 -0.089
F12 -2.900 -4.389 -0.375
H13 2.341 4.552 1.040
H14 2.951 3.595 2.421
H15 1.796 4.925 2.673
H16 2.177 2.007 0.382
H17 -0.558 0.647 0.723
H18 2.111 -0.004 -0.803
H19 1.028 -1.944 -1.758
H20 -1.567 -1.043 -0.169
H21 -0.933 -3.405 -1.944

Forces:
C1 1.336 -0.191 0.518
S2 0.067 0.318 0.381
C3 -1.656 -2.236 -0.887
C4 -3.447 4.066 3.903
C5 -0.569 -5.690 -2.444
C6 0.445 4.607 2.051
C7 2.378 -4.552 -3.187
C8 -0.811 2.682 0.267
C9 -2.048 -1.520 2.734
F10 1.202 0.469 1.498
F11 1.063 -0.940 -2.289
F12 -0.111 1.315 -1.323
H13 -0.205 -0.078 -0.066
H14 -1.218 0.281 -0.436
H15 -0.184 -0.091 -0.044
H16 1.565 0.470 -0.367
H17 2.379 -0.163 -1.041
H18 0.794 0.247 -0.531
H19 -0.230 -0.372 -0.080
H20 -1.239 1.824 1.585
H21 0.489 -0.449 -0.241